Geometry and vibrations of O=C1N[C@H](F)[C@@H]1c1ccncc1, C8H7FN2O (computed, gas phase, Å, at the energy minimum)

19
O=C1N[C@H](F)[C@@H]1c1ccncc1
O -1.2082 0.7939 -2.7031
C -0.6868 1.2495 -1.7265
N 0.1658 2.3132 -1.5320
C 0.2792 2.1549 -0.1152
F 1.5443 1.8032 0.2829
C -0.7126 0.9614 -0.2115
C -0.2483 -0.3778 0.2706
C 0.1591 -0.5549 1.5903
C 0.5671 -1.8144 2.0042
N 0.5927 -2.8873 1.2077
C 0.1980 -2.7061 -0.0530
C -0.2279 -1.4855 -0.5682
H 0.5308 3.0094 -2.1606
H -0.0138 3.0137 0.4830
H -1.6867 1.2129 0.2096
H 0.1735 0.2730 2.2858
H 0.8913 -1.9722 3.0247
H 0.2233 -3.5814 -0.6891
H -0.5409 -1.4055 -1.5996

Harmonic vibrations (cm^-1): 24, 74, 100, 126, 225, 289, 382, 391, 414, 478, 509, 532, 634, 676, 704, 747, 793, 810, 849, 893, 948, 985, 999, 1007, 1010, 1032, 1096, 1109, 1114, 1167, 1190, 1227, 1245, 1259, 1324, 1343, 1366, 1395, 1401, 1445, 1535, 1606, 1649, 1873, 3079, 3120, 3173, 3176, 3194, 3206, 3626
Zero-point energy: 89.4 kcal/mol
Entropy at 298.15 K (vibrations below 60 cm^-1 counted as 60): 410.4 J/(mol K)
Rotational constants (GHz): 1.783, 0.711, 0.555